Calculated geometry (isolated molecules, Å, at the energy minimum):

34
C11H20N2O
H -0.215 -0.330 2.539
H -3.357 -1.259 -0.043
C -0.958 0.861 0.898
C -1.911 1.013 -2.002
N -1.981 -0.177 -1.178
H 2.454 -0.796 -0.077
C 0.054 0.583 2.003
C -3.319 -0.355 -0.650
H -2.125 1.941 -1.452
H -0.717 1.810 0.409
C -0.953 -0.264 -0.143
H 0.730 0.553 -1.216
H 1.457 -0.361 -3.313
H -3.668 0.489 -0.036
C 1.033 -1.310 -3.009
H -1.154 -1.203 0.387
C 1.457 0.397 1.432
C 0.490 -1.466 -1.803
H -1.952 0.968 1.332
C 0.447 -0.399 -0.754
H 0.064 -2.425 -1.527
H 0.053 1.394 2.735
O 2.213 -0.929 3.280
H 4.233 0.523 3.319
C 2.422 0.010 2.535
H 1.781 1.337 0.973
H -4.016 -0.471 -1.480
N 3.545 0.772 2.633
H -0.929 1.099 -2.462
H 1.217 -1.648 0.836
C 1.459 -0.695 0.359
H 3.726 1.527 2.002
H 1.065 -2.119 -3.724
H -2.645 0.926 -2.803

Structure: C=C[C@@H]1C[C@H](C(N)=O)CC[C@H]1N(C)C

26
C8H11O6P
H -2.182 -3.646 2.822
H -3.616 -1.868 1.854
C 1.061 -0.185 -0.987
H 2.099 0.876 -2.526
C 0.165 -1.965 1.030
H -2.627 -0.171 0.342
H 0.502 0.260 -3.010
C -2.560 -1.899 1.628
H 1.105 -1.218 -1.335
O 0.435 2.004 -2.029
H -0.638 1.840 0.255
C 1.067 0.732 -2.212
C -1.757 -2.899 2.169
H 0.233 -3.690 2.289
O -0.203 0.015 -0.352
O 2.121 2.709 -0.274
H 2.291 0.946 -0.019
O 2.126 -0.010 -0.129
O -0.430 2.784 0.169
O 0.524 4.398 -1.342
H 1.226 -1.967 0.837
H 1.352 4.856 -1.510
C -2.014 -0.942 0.785
C -0.402 -2.925 1.865
C -0.654 -0.982 0.489
P 0.777 2.946 -0.811

Structure: O=P(O)(O)OC[C@@H](O)Oc1ccccc1